Calculated geometry (gas phase, Å, at the energy minimum):

CC(=O)Nc1cccc(NCC(N)=O)c1, C10H13N3O2

Rotational constants (GHz): 1.515, 0.260, 0.234

28
CC(=O)Nc1cccc(NCC(N)=O)c1
C -1.16 0.19 -1.41
C 0.52 0.14 0.34
C 3.19 -1.01 1.19
H 4.47 -2.73 0.85
H -0.89 1.96 1.33
N -1.45 1.47 0.65
N 2.50 -1.28 0.03
H 5.27 -1.15 0.77
H -2.70 3.12 0.71
O -4.68 1.95 -0.86
C -0.39 -0.70 -2.15
H 0.87 0.46 1.31
H -0.74 -1.03 -3.11
H 2.93 -1.93 -0.60
H -2.24 2.66 -0.93
C 4.51 -1.73 1.29
C -2.50 2.27 0.06
C 1.27 -0.75 -0.41
C 0.82 -1.18 -1.66
O 2.80 -0.24 2.05
C -3.83 1.54 -0.10
C -0.70 0.61 -0.16
H 1.41 -1.87 -2.25
H -3.19 0.12 1.22
H -4.81 -0.09 0.61
N -3.98 0.46 0.70
H 4.78 -1.80 2.34
H -2.10 0.55 -1.81

CC(=O)Nc1cccc(NCC=O)c1, C10H12N2O2

Rotational constants (GHz): 1.073, 0.375, 0.279

26
CC(=O)Nc1cccc(NCC=O)c1
C -2.41 -0.40 0.30
C -0.33 -3.18 -2.95
O 1.12 -1.64 -1.83
H -1.09 -3.86 -2.58
C 3.08 2.77 1.46
H 0.78 2.52 2.19
C -0.17 1.00 1.20
H 0.58 -3.72 -3.17
H -3.28 -0.94 -0.05
C -2.54 0.58 1.28
C -0.00 -2.10 -1.94
H -1.53 2.04 2.50
H 0.93 -0.22 -0.21
H -1.95 -2.14 -1.41
O 2.73 3.60 2.26
N -1.08 -1.68 -1.21
H 2.06 1.81 -0.12
C -1.16 -0.67 -0.23
C -1.43 1.28 1.73
C -0.03 0.02 0.21
H -0.69 -2.71 -3.87
C 2.18 1.66 0.97
H -3.51 0.80 1.70
H 2.73 0.72 1.08
H 4.09 2.79 1.02
N 0.94 1.67 1.68

CC(=O)Nc1cccc(NCCN)c1, C10H15N3O

Rotational constants (GHz): 1.148, 0.331, 0.262

29
CC(=O)Nc1cccc(NCCN)c1
C 2.65 1.54 -0.57
H 4.40 0.29 1.14
H 4.77 1.73 -0.76
H 2.62 2.06 0.40
N 1.65 0.50 -0.65
C -1.87 -0.07 0.17
H -4.60 -2.69 1.29
H -1.92 3.30 -0.12
H 4.05 0.47 -1.76
H -0.15 -1.31 -0.08
C -3.82 -3.26 0.80
H -3.73 -0.80 0.63
N 4.25 -0.11 0.22
H -3.43 1.41 0.35
C 4.02 0.93 -0.77
H 5.08 -0.65 0.00
C -0.18 2.08 -0.36
O -1.49 -2.98 0.34
H 2.47 2.29 -1.34
C -2.57 -2.45 0.52
H 1.99 -0.37 -0.26
C 0.33 0.78 -0.35
C -1.53 2.29 -0.11
N -2.79 -1.10 0.46
H -4.21 -3.64 -0.14
C -0.53 -0.30 -0.08
C -2.38 1.23 0.16
H -3.54 -4.11 1.42
H 0.47 2.92 -0.56

CC(=O)Nc1cccc(NCS(C)(=O)=O)c1, C10H14N2O3S

Rotational constants (GHz): 1.029, 0.216, 0.200

30
CC(=O)Nc1cccc(NCS(C)(=O)=O)c1
H -3.01 0.35 1.65
N 1.06 2.30 0.78
S -0.05 -3.11 -2.01
O 1.34 -2.76 -2.20
C 1.99 4.52 0.57
C -1.18 1.38 1.26
C 0.79 3.65 0.85
H -1.32 -3.42 -0.03
H 1.71 -0.16 0.37
O -0.61 -4.24 -2.69
C 0.16 1.23 0.91
C -1.02 -1.68 -2.38
H -0.66 -0.84 -1.80
C -0.26 -3.40 -0.24
H -0.88 -1.51 -3.44
H 2.01 4.76 -0.49
N 0.44 -2.45 0.58
H 0.15 -4.40 -0.11
C -1.46 -1.03 1.15
C -0.12 -1.18 0.79
C 0.68 -0.05 0.67
O -0.30 4.11 1.10
C -1.97 0.24 1.37
H 1.88 5.44 1.13
H 2.93 4.04 0.83
H -2.06 -1.90 -2.16
H -2.10 -1.90 1.28
H 1.41 -2.40 0.30
H 2.00 2.05 0.56
H -1.58 2.36 1.44

CC(=O)OCNc1cccc(C(C)(C)C)c1, C13H19NO2

Rotational constants (GHz): 1.004, 0.253, 0.239

35
CC(=O)OCNc1cccc(C(C)(C)C)c1
C -0.22 0.19 0.76
H -2.53 2.70 -1.50
C 1.16 0.12 0.95
H -2.93 -0.09 -4.91
H -2.64 0.22 0.04
H -3.27 -1.71 -4.24
O -2.58 1.05 -2.65
C 1.96 0.95 0.16
C 1.40 1.80 -0.78
N -2.20 1.07 -0.26
C -2.86 1.67 -1.36
H -0.88 -0.43 1.36
C 0.77 -1.65 2.72
C 1.80 -0.81 1.96
H 3.08 -0.65 3.70
C 0.02 1.85 -0.96
C -2.72 -0.79 -4.10
H 3.54 -1.23 0.71
H 3.38 0.60 2.50
C 2.60 0.01 2.98
H 2.21 -2.37 0.50
H 0.19 -2.28 2.05
H 1.29 -2.30 3.42
H 3.22 -2.45 1.95
H 1.94 0.69 3.52
H 2.03 2.43 -1.39
H -1.65 -1.00 -4.11
H -3.93 1.63 -1.19
H 3.04 0.93 0.27
C -0.80 1.04 -0.18
O -3.76 -0.72 -1.94
C 2.75 -1.77 1.23
H 0.09 -1.02 3.29
C -3.09 -0.18 -2.78
H -0.40 2.50 -1.72